Geometry, calculated (gas phase, Å, at the energy minimum)

16
C4H8F2O2
H 0.325 2.218 0.213
H -0.062 0.346 1.739
O 0.049 -1.068 0.237
H -0.264 -3.035 0.581
H 1.974 -0.020 -0.029
C 0.100 1.158 -1.605
F 0.749 2.129 -2.286
O 1.877 0.938 -0.020
C 0.499 1.202 -0.141
F -1.235 1.413 -1.718
H 0.309 0.200 -2.078
C -0.599 -2.081 0.976
C -0.313 0.225 0.680
H -0.341 -2.016 2.037
H -1.684 -2.006 0.871
H -1.384 0.397 0.544

Structure: COC[C@@H](O)C(F)F

24
C7H12N2O3
H -2.149 2.176 -0.070
H 0.386 -3.050 0.702
N 2.038 -0.199 -2.376
H -1.576 3.200 1.320
O 2.094 0.979 -2.685
O 2.703 -1.098 -2.862
H 0.404 1.385 -1.127
C 0.176 -2.160 0.115
C -0.812 1.113 1.347
C -0.455 0.069 0.340
H 2.273 -1.727 -0.127
H 1.548 0.820 0.106
H -2.335 1.410 2.931
C -1.756 2.209 0.936
H -0.012 1.377 2.025
H -2.894 0.396 1.526
C 1.375 -1.820 -0.747
C 0.704 0.531 -0.530
O -0.118 -1.124 1.029
H -0.692 -2.351 -0.525
H 1.537 -2.592 -1.492
H -1.322 -0.127 -0.307
C -2.207 1.143 1.894
N 1.090 -0.559 -1.422

Structure: O=[N+]([O-])N1CCO[C@@H](C2CC2)C1

28
C8H13F2NO3S
C -0.582 -0.046 0.565
S 2.103 0.542 -0.057
H -0.959 -2.278 -1.336
H -2.454 -1.163 0.171
F -0.590 -2.058 1.797
C -0.600 -0.699 1.927
H -2.962 1.395 1.031
H -1.621 -1.074 -2.459
H 0.196 0.317 -2.023
H 3.145 -0.749 -1.708
O 1.971 1.679 -0.923
C 0.664 -0.497 -0.243
C 3.399 -0.471 -0.689
N 0.278 -0.620 -1.637
H 4.295 0.145 -0.667
H -2.492 2.592 -0.200
C -1.745 -0.523 -0.359
H -0.648 1.837 1.694
H 0.247 -0.411 2.549
O 2.298 0.729 1.354
O -2.385 0.655 -0.817
C -0.819 1.473 0.682
H -0.165 2.021 0.008
H 0.978 -1.479 0.121
F -1.746 -0.382 2.586
C -2.262 1.618 0.222
H 3.518 -1.342 -0.051
C -1.064 -1.211 -1.537

Structure: CS(=O)(=O)[C@@H]1NC[C@@H]2OCC[C@@]21C(F)F

28
C8H13F2NO3S
H -1.875 1.776 0.463
O 0.032 1.164 2.467
H -0.174 -0.629 -4.102
H 2.493 -0.344 0.945
F 1.921 0.999 -1.029
H 2.068 1.247 2.714
N -1.817 -0.194 -0.354
H -2.579 -0.854 -0.382
C -1.899 0.743 0.801
C -0.521 -0.890 -0.351
H 1.279 -0.101 3.548
O 1.243 -2.004 -1.915
H -2.810 0.576 1.370
C 0.375 0.029 0.470
H -0.879 -0.617 2.046
C -0.652 0.344 1.559
C 0.873 1.297 -0.211
C -0.169 -0.152 -3.125
H 1.353 -1.489 1.648
H 1.212 2.032 0.517
C 1.301 0.482 2.627
H -0.546 -1.861 0.164
F -0.060 1.895 -0.995
C 1.504 -0.445 1.383
H -1.095 0.387 -2.954
H 0.699 0.484 -3.003
O -1.181 -2.381 -2.313
S -0.096 -1.495 -1.989

Structure: CS(=O)(=O)[C@@H]1NC[C@@H]2OCC[C@]21C(F)F

28
C8H13F2NO3S
C 0.197 0.120 0.679
H 0.440 2.482 -3.315
O -1.486 1.459 -1.521
C 0.358 1.605 0.907
H 1.171 2.476 -1.682
H -1.947 0.402 1.213
H 0.498 -1.856 3.355
H -0.340 2.218 0.343
C -1.214 -0.391 1.095
H -2.395 -0.931 -0.643
H -1.979 -2.301 0.410
H 1.913 -1.199 1.042
H -0.517 -1.949 -1.700
C 1.140 -0.684 1.606
N -0.364 -1.603 -0.761
H 1.735 1.316 -2.929
H 0.141 -2.600 1.779
O -0.599 -0.149 -3.193
C -1.613 -1.370 -0.019
C 0.886 1.868 -2.535
H 1.616 -0.013 2.318
O -1.053 -1.007 2.354
F 1.632 1.984 0.566
S -0.377 0.723 -2.071
C 0.351 -0.353 -0.772
H 1.391 -0.482 -1.074
F 0.205 1.893 2.221
C 0.209 -1.657 2.327

Structure: CS(=O)(=O)[C@@H]1NC[C@H]2OCC[C@@]12C(F)F

19
C8H5N3O3
C 0.495 -2.242 0.758
H 0.327 -4.205 1.682
C -1.539 1.642 -0.040
O 2.123 -3.926 0.777
H -2.290 2.415 -0.048
H 2.181 -1.541 -0.284
O -1.049 3.988 -1.289
C -1.757 0.430 0.583
C 0.725 0.983 -0.744
C 1.014 -3.572 1.108
N -0.125 3.192 -1.334
O 0.949 3.400 -1.880
H -2.688 0.214 1.085
N 1.249 -1.358 0.044
H 1.643 1.231 -1.252
C -0.731 -0.520 0.546
N -0.694 -1.789 1.081
C 0.484 -0.231 -0.111
C -0.316 1.888 -0.683

Structure: O=Cc1nc2ccc([N+](=O)[O-])cc2[nH]1